Calculated enthalpies of homolysis (gas phase, 298.15 K, some bonds left out, ±2 kJ/mol)

**COC(=O)C(N)C(=O)OCC=O**

| bond | radicals formed | enthalpy of homolysis (kJ/mol) |
| --- | --- | --- |
| C-O | [CH3] (methyl radical) + NC(C([O])=O)C(=O)OCC=O | 374.5 |
| C-O | C[O] (methoxy radical) + NC([C]=O)C(=O)OCC=O | 419.4 |
| C-C | CO[C]=O + N[CH]C(=O)OCC=O | 296.1 |
| C-N | COC(=O)[CH]C(=O)OCC=O + [NH2] (amino radical) | 344.7 |
| C-C | COC(=O)[CH]N + O=[C]OCC=O | 305.9 |
| C-O | COC(=O)C(N)[C]=O + [O]CC=O | 415.2 |
| C-C | [CH2]OC(=O)C(N)C(=O)OC + [CH]=O (formyl radical) | 340.5 |
| C-H | [CH2]OC(=O)C(N)C(=O)OCC=O + [H] (hydrogen atom) | 419.5 |
| C-H | COC(=O)[C](N)C(=O)OCC=O + [H] (hydrogen atom) | 311.0 |
| N-H | COC(=O)C([NH])C(=O)OCC=O + [H] (hydrogen atom) | 429.3 |
| C-H | COC(=O)C(N)C(=O)O[CH]C=O + [H] (hydrogen atom) | 374.9 |
| C-H | COC(=O)C(N)C(=O)OC[C]=O + [H] (hydrogen atom) | 375.0 |

**CSCOc1cccc(N)c1**

| bond | radicals formed | enthalpy of homolysis (kJ/mol) |
| --- | --- | --- |
| C-S | [CH3] (methyl radical) + Nc1cccc(OC[S])c1 | 309.2 |
| C-S | C[S] + [CH2]Oc1cccc(N)c1 | 296.8 |
| C-O | [CH2]SC + Nc1cccc([O])c1 | 244.9 |
| C-O | CSC[O] + Nc1c[c]ccc1 | 416.2 |
| C-N | CSCOc1c[c]ccc1 + [NH2] (amino radical) | 435.4 |
| C-H | [CH2]SCOc1cccc(N)c1 + [H] (hydrogen atom) | 396.8 |
| C-H | CS[CH]Oc1cccc(N)c1 + [H] (hydrogen atom) | 388.7 |
| C-H | CSCOc1[c]ccc(N)c1 + [H] (hydrogen atom) | 473.0 |
| C-H | CSCOc1c[c]cc(N)c1 + [H] (hydrogen atom) | 470.4 |
| C-H | CSCOc1cc[c]c(N)c1 + [H] (hydrogen atom) | 477.6 |
| N-H | CSCOc1cccc([NH])c1 + [H] (hydrogen atom) | 379.3 |
| C-H | CSCOc1[c]c(N)ccc1 + [H] (hydrogen atom) | 470.7 |

**C#CCN(C)C(=O)CC(C)=O**

| bond | radicals formed | enthalpy of homolysis (kJ/mol) |
| --- | --- | --- |
| C-C | [C]#C + [CH2]N(C)C(=O)CC(C)=O | 486.3 |
| C-N | C#C[CH2] + C[N]C(=O)CC(C)=O | 328.2 |
| C-N | C#CC[N]C(=O)CC(C)=O + [CH3] (methyl radical) | 378.1 |
| C-N | C#CC[N]C + CC(=O)C[C]=O | 390.4 |
| C-C | C#CCN(C)[C]=O + [CH2]C(C)=O | 336.8 |
| C-C | C#CCN(C)C([CH2])=O + C[C]=O (acetyl radical) | 338.7 |
| C-C | C#CCN(C)C(=O)C[C]=O + [CH3] (methyl radical) | 361.8 |
| C-H | [C]#CCN(C)C(=O)CC(C)=O + [H] (hydrogen atom) | 557.9 |
| C-H | C#C[CH]N(C)C(=O)CC(C)=O + [H] (hydrogen atom) | 344.8 |
| C-H | C#CCN([CH2])C(=O)CC(C)=O + [H] (hydrogen atom) | 393.6 |
| C-H | C#CCN(C)C(=O)[CH]C(C)=O + [H] (hydrogen atom) | 394.6 |
| C-H | C#CCN(C)C(=O)CC([CH2])=O + [H] (hydrogen atom) | 403.4 |